**Calculated effects of one substituent (isolated molecules, 298.15 K, ±0.5 kcal/mol)**

Bond dissociation enthalpy:

substituent  molecule                 product                          bond dissociation enthalpy (kcal/mol)
acetoxy      CC(=O)OCC(O)CC1CC1       CC(=O)OC[C](O)CC1CC1 + [H]       90.9
ethyl        CCCC(O)CC1CC1            CCC[C](O)CC1CC1 + [H]            95.3
chloro       OC(CCl)CC1CC1            O[C](CCl)CC1CC1 + [H]            93.2
bromo        OC(CBr)CC1CC1            O[C](CBr)CC1CC1 + [H]            90.0
aminomethyl  NCCC(O)CC1CC1            NCC[C](O)CC1CC1 + [H]            92.7
nitro        O=[N+]([O-])CC(O)CC1CC1  O=[N+]([O-])C[C](O)CC1CC1 + [H]  93.6
cyano        N#CCC(O)CC1CC1           N#CC[C](O)CC1CC1 + [H]           94.5
vinyl        C=CCC(O)CC1CC1           C=CC[C](O)CC1CC1 + [H]           93.8
carbamoyl    NC(=O)CC(O)CC1CC1        NC(=O)C[C](O)CC1CC1 + [H]        92.9
methyl       CCC(O)CC1CC1             CC[C](O)CC1CC1 + [H]             93.9
carboxy      O=C(O)CC(O)CC1CC1        O=C(O)C[C](O)CC1CC1 + [H]        94.5
acetamido    CC(=O)NCC(O)CC1CC1       CC(=O)NC[C](O)CC1CC1 + [H]       92.9

substituent      molecule                      product                                bond dissociation enthalpy (kcal/mol)
mercapto         S[SiH2]OCCc1ccccc1            [O][SiH2]S + [CH2]Cc1ccccc1            100.1
chloromethyl     ClC[SiH2]OCCc1ccccc1          [O][SiH2]CCl + [CH2]Cc1ccccc1          99.5
aminomethyl      NC[SiH2]OCCc1ccccc1           NC[SiH2][O] + [CH2]Cc1ccccc1           94.5
H                [SiH3]OCCc1ccccc1             [O][SiH3] + [CH2]Cc1ccccc1             97.4
4-aminophenyl    Nc1ccc([SiH2]OCCc2ccccc2)cc1  Nc1ccc([SiH2][O])cc1 + [CH2]Cc1ccccc1  99.2
chloro           Cl[SiH2]OCCc1ccccc1           [O][SiH2]Cl + [CH2]Cc1ccccc1           99.5
methoxycarbonyl  COC(=O)[SiH2]OCCc1ccccc1      COC(=O)[SiH2][O] + [CH2]Cc1ccccc1      100.1
dimethylamino    CN(C)[SiH2]OCCc1ccccc1        CN(C)[SiH2][O] + [CH2]Cc1ccccc1        95.2

Loss of hydrogen from the alcohol:

substituent  molecule                   product                              reaction enthalpy (kcal/mol)
ethynyl      C#CCC(O)COS(C)(=O)=O       C#CCC(=O)COS(C)(=O)=O + [H][H]       19.1
H            CC(O)COS(C)(=O)=O          CC(=O)COS(C)(=O)=O + [H][H]          17.2
tert-butyl   CC(C)(C)CC(O)COS(C)(=O)=O  CC(C)(C)CC(=O)COS(C)(=O)=O + [H][H]  14.9
amino        CS(=O)(=O)OCC(O)CN         CS(=O)(=O)OCC(=O)CN + [H][H]         20.1
ethyl        CCCC(O)COS(C)(=O)=O        CCCC(=O)COS(C)(=O)=O + [H][H]        16.6
acetyl       CC(=O)CC(O)COS(C)(=O)=O    CC(=O)CC(=O)COS(C)(=O)=O + [H][H]    19.4
methoxy      COCC(O)COS(C)(=O)=O        COCC(=O)COS(C)(=O)=O + [H][H]        18.9
chloro       CS(=O)(=O)OCC(O)CCl        CS(=O)(=O)OCC(=O)CCl + [H][H]        20.9